Heats of reaction (calculated, gas phase, 298.15 K, ±0.02 eV)

reaction	type	ΔH (eV)	ΔG (eV)
CC(CS)N[N+](=O)[O-] + ClCl (chlorine) -> CC(Cl)(CS)N[N+](=O)[O-] + Cl (hydrogen chloride)	chlorination of a saturated carbon	-1.206	-1.175
CC(CS)N[N+](=O)[O-] + C (methane) -> CCN[N+](=O)[O-] + CCS	exchange of groups with methane	0.257	0.153
CC(CS)N[N+](=O)[O-] + C (methane) -> CC (ethane) + O=[N+]([O-])NCCS	exchange of groups with methane	0.241	0.195
CC(CS)N[N+](=O)[O-] + ClCl (chlorine) -> O=[N+]([O-])NC(CS)CCl + Cl (hydrogen chloride)	chlorination of a saturated carbon	-1.133	-1.115
CCOC1CC1SC + ClCl (chlorine) -> CCOC1CC1SCCl + Cl (hydrogen chloride)	chlorination of a saturated carbon	-1.215	-1.175
CCOC1CC1SC + ClCl (chlorine) -> CCOC1C(Cl)C1SC + Cl (hydrogen chloride)	chlorination of a saturated carbon	-1.141	-1.118
CCOC1CC1SC + C (methane) -> CC (ethane) + COC1CC1SC	exchange of groups with methane	0.258	0.227
CCOC1CC1SC + [H][H] (hydrogen) -> CCOCC(C)SC	opening of the three-membered ring with hydrogen	-1.537	-1.201
CCOC1CC1SC + [H][H] (hydrogen) -> CCOCCCSC	opening of the three-membered ring with hydrogen	-1.496	-1.161
CCOC1CC1SC + OO (hydrogen peroxide) -> CCOC1CC1S(C)=O + O (water)	oxidation of the sulfur atom with hydrogen peroxide	-2.275	-2.202
C=CCN=CCO + [H][H] (hydrogen) -> CCCN=CCO	hydrogenation of the C=C bond	-1.363	-0.992
C=CCN=CCO + Cl (hydrogen chloride) -> OCC=NCCCCl	addition of hydrogen chloride to the C=C bond	-0.732	-0.259
C=CCN=CCO + C (methane) -> C=C (ethylene) + CCN=CCO	exchange of groups with methane	0.172	0.130
C=CCN=CCO + Br (hydrogen bromide) -> OCC=NCCCBr	addition of hydrogen bromide to the C=C bond	-0.756	-0.302
C=CCN=CCO + Cl (hydrogen chloride) -> CC(Cl)CN=CCO	addition of hydrogen chloride to the C=C bond	-0.812	-0.348
C=CCN=CCO -> C=CCN=CC=O + [H][H] (hydrogen)	loss of hydrogen from the alcohol	0.876	0.485
C=CCN=CCO + ClCl (chlorine) -> C=CC(Cl)N=CCO + Cl (hydrogen chloride)	chlorination of a saturated carbon	-1.370	-1.342
C=CCN=CCO + O (water) -> CC(O)CN=CCO	addition of water to the C=C bond	-0.628	-0.144